Isomers (computed, isolated molecules, 298.15 K, machine-learned potential, ±0.6 kcal/mol)

**C9H8N4O3S**

isomer,ΔH relative to the lowest isomer listed (kcal/mol)
COC(=O)c1ncc(NC(=O)c2ncc[nH]2)s1,3.8
N#CCSc1c(N)ccc(/C=N/O)c1[N+](=O)[O-],120.7
Cc1cc(NC(=O)c2nsc(C(=O)O)n2)c[nH]1,0.0
O=S(=O)(c1cccnc1)c1c[nH]nc1/C=N/O,82.6
O=S(=O)(c1cnoc1)[C@H]1CCc2nncnc21,91.0
NCSc1cc([N+](=O)[O-])c2c(O)ncnc2c1,74.7

**C8H10N2O2**

isomer,ΔH relative to the lowest isomer listed (kcal/mol)
Nc1cc(NO)cc2c1CCO2,40.7
CCOc1cccnc1C(N)=O,0.0